# Computed tautomers (gas phase, 298.15 K, ±3 kJ/mol)

| tautomer A | tautomer B | ΔH (A to B) (kJ/mol) | ΔG (A to B) (kJ/mol) | B at equilibrium (%) |
| --- | --- | --- | --- | --- |
| CC(O)=NCOC(O)C(=O)c1ccccc1 | CC(=O)NCOC(=O)C(O)c1ccccc1 | -107 | -107 | >99 |
| C=C(O)NCOC(=O)C(O)c1ccccc1 | CC(=O)NCOC(=O)C(O)c1ccccc1 | -101 | -103 | >99 |
| C=C(O)NCOC(O)=C(O)c1ccccc1 | CC(=O)NCOC(=O)C(O)c1ccccc1 | -204 | -204 | >99 |
| CC(O)=NCOC(=O)C(O)c1ccccc1 | CC(=O)NCOC(=O)C(O)c1ccccc1 | -64 | -64 | >99 |